# Reaction enthalpies from bond strengths, calculated (isolated molecules, 298.15 K, bond dissociation enthalpies in kJ/mol, from a machine-learned potential, ±2 kJ/mol)

CC(=O)OCC(N)=O + hydrogen fluoride, F -> NF + CC(=O)OCC=O; broken N-C in CC(=O)OCC(N)=O 418.0, F-H in hydrogen fluoride, F 570.3; formed N-F in NF 291.8, C-H in CC(=O)OCC=O 374.7; ΔH 988.3 - 666.5 = 321.8 kJ/mol

N=C(CF)CC1CO1 + hydrogen, [H][H] -> ethylene oxide, C1CO1 + CC(=N)CF; broken C-C in N=C(CF)CC1CO1 368.7, H-H in hydrogen, [H][H] 435.4; formed C-H in ethylene oxide, C1CO1 434.8, C-H in CC(=N)CF 391.6; ΔH 804.1 - 826.4 = -22.3 kJ/mol